Computed geometry (isolated molecules, Å, at the energy minimum):

N[C@H](Cl)CCc1ccc(F)cc1, C9H11ClFN

23
N[C@H](Cl)CCc1ccc(F)cc1 C9H11ClFN
N -0.7502 -2.1346 -2.4672
C -0.3858 -0.9132 -1.8557
Cl -0.5381 0.5304 -3.0121
C 1.0328 -0.9577 -1.3298
C 1.4719 0.2966 -0.5743
C 0.5817 0.6062 0.6000
C -0.3798 1.6133 0.5266
C -1.2309 1.8760 1.5960
C -1.1048 1.1137 2.7411
F -1.9199 1.3611 3.7812
C -0.1641 0.1061 2.8560
C 0.6753 -0.1398 1.7762
H -1.7028 -2.1189 -2.8002
H -0.1415 -2.3591 -3.2424
H -1.0954 -0.6665 -1.0718
H 1.0828 -1.8245 -0.6673
H 1.7101 -1.1430 -2.1664
H 2.4946 0.1431 -0.2269
H 1.4870 1.1445 -1.2575
H -0.4691 2.1957 -0.3806
H -1.9773 2.6550 1.5500
H -0.0958 -0.4618 3.7718
H 1.4192 -0.9226 1.8535

Rotational constants (GHz): 1.557, 0.399, 0.376

NC[C@H](Cl)CCC(N)=O, C5H11ClN2O

20
NC[C@H](Cl)CCC(N)=O C5H11ClN2O
N -0.0093 -2.8399 -1.8511
C -0.8118 -1.7921 -1.2509
C -0.1086 -0.8775 -0.2581
Cl 0.5016 -1.8708 1.1237
C -1.0254 0.2137 0.2605
C -0.3439 1.2129 1.1787
C 0.7121 2.0251 0.4527
N 1.5905 2.6749 1.2591
O 0.7547 2.1187 -0.7601
H 0.3902 -3.4253 -1.1291
H 0.7639 -2.4400 -2.3665
H -1.1983 -1.1551 -2.0493
H -1.6707 -2.2496 -0.7572
H 0.7817 -0.4456 -0.7112
H -1.4155 0.7447 -0.6092
H -1.8660 -0.2474 0.7810
H 0.1016 0.7072 2.0364
H -1.0793 1.9182 1.5713
H 2.3212 3.2131 0.8321
H 1.6116 2.5147 2.2471

Rotational constants (GHz): 2.205, 0.738, 0.652